# (Mg3N2)3 clusters (±0.5 kcal/mol), calculated

isomer  shape    neighbours per atom  relative energy (kcal/mol)
A       compact  2.4                  0
B       compact  2.4                  1
C       compact  2.4                  1

Isomer A (Å):
Mg (1.06, -2.26, 2.16); N (-0.17, 1.79, -0.90); Mg (2.03, -1.66, -1.01); N (2.29, 2.83, 3.07); N (1.12, -1.03, 0.64); Mg (-0.77, -1.57, 0.01); N (1.35, -1.33, -2.81); N (-1.46, -0.87, -1.70); Mg (0.30, 0.31, -2.22); Mg (1.90, -2.36, -4.36); N (1.82, 2.23, 2.28); Mg (-0.99, 3.55, -0.93); Mg (-0.58, -2.09, -2.97); Mg (-2.05, 0.93, -1.14); Mg (0.82, 0.93, 0.55)

Neighbours:
Mg: 4 with 2 N, 3 with 1 N, 2 with 3 N
N: 4 with 4 Mg, 1 with 1 N, 1 with 1 Mg and 1 N

Isomer B (Å):
15
Mg9N6
N       2.166     -2.604      1.348
N       2.729     -3.352      1.918
Mg      0.710      1.905      1.096
N      -2.308     -0.480     -1.035
Mg      1.205      4.112     -0.652
Mg     -4.154     -1.042     -0.818
Mg      1.356      1.010     -2.020
Mg     -1.176      1.148     -0.644
Mg      1.603     -2.086     -3.320
Mg     -1.997     -0.792      0.998
N       1.033     -0.941     -1.836
Mg      0.890     -0.958      0.149
Mg     -0.956     -1.313     -2.201
N      -0.302      0.218      1.162
N       0.444      2.350     -0.918

Neighbours:
Mg: 4 with 2 N, 3 with 1 N, 2 with 3 N
N: 4 with 4 Mg, 1 with 1 Mg and 1 N, 1 with 1 N

Isomer C (Å):
atom,x,y,z
Mg,1.931,-3.617,1.577
N,-0.076,1.400,-0.576
Mg,2.060,-1.967,-1.352
N,0.078,0.546,3.815
N,1.374,-2.124,0.471
Mg,-0.559,-2.884,0.391
N,1.164,-0.970,-2.811
N,-1.415,-1.341,-0.488
Mg,0.882,0.895,-2.202
Mg,0.998,-1.555,-4.665
N,0.142,0.262,2.758
Mg,-0.864,3.168,-0.445
Mg,-0.740,-1.606,-2.324
Mg,-1.971,0.546,-0.628
Mg,0.346,-0.356,0.386

Neighbours:
Mg: 5 with 2 N, 3 with 1 N, 1 with 4 N
N: 4 with 4 Mg, 1 with 1 N, 1 with 1 Mg and 1 N